## Torsional profiles, calculated (isolated molecules, the rest relaxed at each angle, atoms numbered as in the SMILES, hydrogens last, machine-learned potential, ±0.4 kJ/mol)

### C#CCO[SiH3]

| C2-C3-O4-Si5 angle (degrees) | relative energy (kJ/mol) |
| --- | --- |
| 0 | 2.4 |
| 60 | 0.0 |
| 120 | 4.8 |
| 180 | 3.9 |
| 240 | 4.8 |
| 300 | 0.0 |

### FC(F)[C@@H]1CCO1

| F1-C2-C4-C5 angle (degrees) | relative energy (kJ/mol) |
| --- | --- |
| 0 | 11.2 |
| 60 | 4.4 |
| 120 | 25.8 |
| 180 | 8.4 |
| 240 | 23.5 |
| 300 | 4.0 |

### NC(=O)CBr

| N1-C2-C4-Br5 angle (degrees) | relative energy (kJ/mol) |
| --- | --- |
| 0 | 0.0 |
| 60 | 4.4 |
| 120 | 14.0 |
| 180 | 17.0 |
| 240 | 14.0 |
| 300 | 4.4 |

### O=c1ccn(-c2ccc([N+](=O)[O-])cc2)cc1

| C8-C9-N10-O11 angle (degrees) | relative energy (kJ/mol) |
| --- | --- |
| 0 | 0.0 |
| 60 | 16.0 |
| 120 | 15.9 |
| 180 | 0.0 |
| 240 | 15.9 |
| 300 | 16.0 |